Conformers (calculated, isolated molecules, atoms numbered as in the SMILES, hydrogens last, from a machine-learned potential, ±0.1 kcal/mol)

O/N=C\NNc1nc(C(F)(F)F)ns1

conformer	shape	ΔE (kcal/mol)
1	H15-O1-N2-C3 177°; N2-C3-N4-N5 -158°; C3-N4-N5-C6 -132°; N4-N5-C6-N7 -167°; N7-C8-C9-F10 -178°	0.00
2	H15-O1-N2-C3 177°; N2-C3-N4-N5 -156°; C3-N4-N5-C6 -96°; N4-N5-C6-N7 167°; N7-C8-C9-F10 179°	0.33
3	H15-O1-N2-C3 177°; N2-C3-N4-N5 -157°; C3-N4-N5-C6 87°; N4-N5-C6-N7 164°; N7-C8-C9-F10 -62°	0.60
4	H15-O1-N2-C3 177°; N2-C3-N4-N5 -157°; C3-N4-N5-C6 -133°; N4-N5-C6-N7 -165°; N7-C8-C9-F10 -1°	0.93
5	H15-O1-N2-C3 175°; N2-C3-N4-N5 -158°; C3-N4-N5-C6 89°; N4-N5-C6-N7 -12°; N7-C8-C9-F10 -179°	2.14

18
O/N=C\NNc1nc(C(F)(F)F)ns1 conformer 1, 0.00 kcal/mol
O -1.2962 -3.5049 2.2917
N -2.3765 -2.5945 2.2445
C -1.9912 -1.5196 1.6753
N -0.7318 -1.3142 1.1397
N -0.3483 0.0143 1.0138
C 0.1735 0.3701 -0.1956
N 0.8113 1.4890 -0.4088
C 1.1210 1.5195 -1.7347
C 1.8686 2.7210 -2.2582
F 2.0739 2.6392 -3.5641
F 1.1870 3.8411 -2.0130
F 3.0551 2.8328 -1.6569
N 0.7920 0.5434 -2.5343
S 0.0035 -0.5908 -1.6177
H -1.6739 -4.2457 2.7690
H -2.7063 -0.7206 1.5564
H -0.0204 -1.9496 1.4747
H 0.0588 0.4695 1.8180

18
O/N=C\NNc1nc(C(F)(F)F)ns1 conformer 2, 0.33 kcal/mol
O -1.7519 1.3083 -3.8879
N -0.6486 0.4283 -3.8687
C -0.2269 0.3147 -2.6697
N -0.8013 0.9209 -1.5632
N 0.0186 1.1304 -0.4629
C -0.0274 0.1854 0.5165
N 0.8413 0.1045 1.4884
C 0.4373 -0.9165 2.2940
C 1.2735 -1.2267 3.5111
F 0.7659 -2.2289 4.2126
F 2.5163 -1.5568 3.1534
F 1.3549 -0.1598 4.3080
N -0.6326 -1.6128 2.0291
S -1.2778 -0.9985 0.6304
H -1.9613 1.3565 -4.8223
H 0.6137 -0.3400 -2.4919
H -1.4017 1.7031 -1.7740
H 0.9076 1.5876 -0.6030

18
O/N=C\NNc1nc(C(F)(F)F)ns1 conformer 3, 0.60 kcal/mol
O -0.6002 1.3595 -3.7315
N -1.6040 1.8771 -2.8797
C -1.1259 1.9947 -1.7020
N 0.1813 1.7153 -1.3464
N 0.3961 1.4313 -0.0063
C 0.2498 0.1440 0.4231
N 0.7108 -0.2956 1.5641
C 0.3355 -1.5984 1.6701
C 0.7519 -2.3571 2.9069
F 2.0824 -2.4144 2.9926
F 0.3033 -1.7472 4.0044
F 0.2846 -3.5962 2.9007
N -0.3518 -2.1904 0.7319
S -0.6102 -1.0694 -0.4590
H -1.0653 1.2672 -4.5646
H -1.7698 2.3777 -0.9255
H 0.6937 1.1468 -2.0081
H 1.1380 1.9551 0.4293

18
O/N=C\NNc1nc(C(F)(F)F)ns1 conformer 4, 0.93 kcal/mol
O -4.0915 -0.8587 -1.2742
N -3.2778 -0.9286 -2.4281
C -2.0902 -0.5777 -2.1205
N -1.6705 -0.2432 -0.8454
N -0.5344 0.5544 -0.7799
C 0.4124 0.1504 0.1182
N 1.3994 0.9072 0.5209
C 2.1612 0.1476 1.3533
C 3.3961 0.7368 1.9988
F 3.5911 1.9911 1.6124
F 3.2866 0.7272 3.3280
F 4.4813 0.0323 1.6794
N 1.8471 -1.0908 1.6226
S 0.4588 -1.4341 0.7912
H -4.9576 -1.0829 -1.6190
H -1.3392 -0.5813 -2.8949
H -2.4153 -0.0038 -0.2049
H -0.6576 1.5540 -0.8578

O/N=C/Nc1c(O)nnc2cnoc12

conformer	shape	ΔE (kcal/mol)
1	H15-O1-N2-C3 -179°; N2-C3-N4-C5 -177°; C3-N4-C5-C6 178°; C5-C6-O7-H18 180°	0.00
2	H15-O1-N2-C3 -179°; N2-C3-N4-C5 180°; C3-N4-C5-C6 1°; C5-C6-O7-H18 180°	2.44
3	H15-O1-N2-C3 -178°; N2-C3-N4-C5 -5°; C3-N4-C5-C6 143°; C5-C6-O7-H18 180°	3.22
4	H15-O1-N2-C3 173°; N2-C3-N4-C5 10°; C3-N4-C5-C6 -41°; C5-C6-O7-H18 30°; hydrogen bond O7-H···N2 1.74 Å	5.11

19
O/N=C/Nc1c(O)nnc2cnoc12 conformer 1, 0.00 kcal/mol
O -3.3496 -2.7166 0.0837
N -2.7075 -1.8017 0.9328
C -1.7081 -1.2891 0.3314
N -0.9381 -0.3653 1.0109
C 0.1264 0.3127 0.4926
C 0.8095 1.2687 1.2709
O 0.3367 1.4497 2.5233
N 1.8525 1.9978 0.9063
N 2.3840 1.8802 -0.3067
C 1.7916 0.9934 -1.0969
C 2.0770 0.5931 -2.4464
N 1.2517 -0.3147 -2.8624
O 0.3462 -0.5835 -1.7984
C 0.6924 0.2066 -0.7637
H -4.0817 -3.0184 0.6246
H -1.4253 -1.5375 -0.6839
H -1.2068 -0.1396 1.9555
H 0.8957 2.1214 2.9322
H 2.8532 0.9427 -3.1058

19
O/N=C/Nc1c(O)nnc2cnoc12 conformer 2, 2.44 kcal/mol
O 0.1692 0.9095 4.4503
N 0.2555 -0.0665 3.4436
C 0.0900 0.4805 2.3046
N 0.1428 -0.3374 1.1902
C -0.0067 0.0088 -0.1256
C -0.2389 1.2843 -0.6764
O -0.3382 2.3451 0.1549
N -0.3747 1.5649 -1.9719
N -0.3038 0.6372 -2.9125
C -0.0875 -0.5961 -2.4641
C 0.0525 -1.8563 -3.1380
N 0.2595 -2.8256 -2.3017
O 0.2706 -2.2591 -0.9949
C 0.0616 -0.9401 -1.1306
H 0.3148 0.3943 5.2459
H -0.0858 1.5349 2.1572
H 0.3056 -1.3147 1.3788
H -0.4940 3.1075 -0.4175
H 0.0074 -2.0711 -4.1923

19
O/N=C/Nc1c(O)nnc2cnoc12 conformer 3, 3.22 kcal/mol
O 2.9749 2.1607 -0.9805
N 1.9872 1.2391 -0.6009
C 2.0245 1.0662 0.6585
N 1.0982 0.2503 1.2938
C 0.0265 -0.3370 0.6487
C -0.3842 -1.6335 1.0011
O 0.3498 -2.2554 1.9504
N -1.4196 -2.3076 0.5152
N -2.2083 -1.7675 -0.4043
C -1.8932 -0.5327 -0.7735
C -2.5399 0.3674 -1.6848
N -1.9364 1.5127 -1.7253
O -0.8282 1.4437 -0.8379
C -0.8206 0.2206 -0.2918
H 2.8322 2.2331 -1.9263
H 2.7567 1.5437 1.2993
H 1.4548 -0.2896 2.0656
H -0.0589 -3.1194 2.0831
H -3.4153 0.2053 -2.2903

19
O/N=C/Nc1c(O)nnc2cnoc12 conformer 4, 5.11 kcal/mol
O -0.4150 1.3401 3.9103
N -0.2470 0.7115 2.6654
C 0.2548 1.5312 1.8252
N 0.5753 1.1715 0.5429
C 0.2615 -0.0186 -0.1230
C 0.2916 -1.3361 0.3792
O 0.6048 -1.6197 1.6440
N 0.0584 -2.4346 -0.3695
N -0.1945 -2.3647 -1.6597
C -0.2331 -1.1440 -2.1901
C -0.4604 -0.6668 -3.5239
N -0.3787 0.6261 -3.5902
O -0.0926 1.0951 -2.2701
C -0.0181 0.0187 -1.4740
H -0.8885 0.6790 4.4201
H 0.4703 2.5595 2.0908
H 0.7503 1.9473 -0.0738
H 0.3332 -0.8705 2.2168
H -0.6721 -1.2250 -4.4204

O/N=C\Nc1c(O)nnc2cnoc12

conformer	shape	ΔE (kcal/mol)
1	H15-O1-N2-C3 -180°; N2-C3-N4-C5 180°; C3-N4-C5-C6 -180°; C5-C6-O7-H18 -180°	0.00
2	H15-O1-N2-C3 -180°; N2-C3-N4-C5 -180°; C3-N4-C5-C6 -1°; C5-C6-O7-H18 180°	2.29
3	H15-O1-N2-C3 -177°; N2-C3-N4-C5 37°; C3-N4-C5-C6 -159°; C5-C6-O7-H18 -180°	7.72

19
O/N=C\Nc1c(O)nnc2cnoc12 conformer 1, 0.00 kcal/mol
O 3.1326 -2.2672 0.2154
N 3.1968 -1.0239 0.8807
C 2.0925 -0.4001 0.7148
N 1.0298 -0.8953 -0.0052
C -0.1626 -0.2545 -0.2004
C -1.1848 -0.8644 -0.9534
O -0.9028 -2.0878 -1.4476
N -2.3827 -0.3657 -1.2238
N -2.7448 0.8321 -0.7774
C -1.8288 1.4670 -0.0571
C -1.8544 2.7531 0.5815
N -0.7420 3.0060 1.1951
O 0.1127 1.8842 1.0015
C -0.5590 0.9876 0.2549
H 3.9932 -2.6454 0.4022
H 1.9962 0.5722 1.1704
H 1.1410 -1.8072 -0.4202
H -1.6858 -2.3722 -1.9342
H -2.6471 3.4815 0.6029

19
O/N=C\Nc1c(O)nnc2cnoc12 conformer 2, 2.29 kcal/mol
O -0.7666 -0.3949 -3.6664
N 0.2027 0.6262 -3.5456
C 0.4953 0.7905 -2.3108
N -0.0752 0.0581 -1.2929
C 0.1573 0.1544 0.0561
C 1.0443 1.0140 0.7306
O 1.7908 1.8791 0.0102
N 1.2324 1.0675 2.0497
N 0.5785 0.2851 2.8918
C -0.2793 -0.5569 2.3233
C -1.1634 -1.5478 2.8693
N -1.8358 -2.1517 1.9395
O -1.4328 -1.5894 0.6944
C -0.5120 -0.6508 0.9601
H -0.9055 -0.4354 -4.6137
H 1.2247 1.5397 -2.0622
H -0.7536 -0.6274 -1.5885
H 2.3175 2.3662 0.6572
H -1.3191 -1.8264 3.8977

19
O/N=C\Nc1c(O)nnc2cnoc12 conformer 3, 7.72 kcal/mol
O 0.5221 1.8286 1.4664
N 0.1740 2.8350 0.5621
C 0.3256 2.4587 -0.6491
N 0.7183 1.2105 -1.1144
C 0.3842 -0.0133 -0.5842
C 1.1737 -1.1448 -0.8490
O 2.2588 -0.9457 -1.6293
N 0.9588 -2.3847 -0.4274
N -0.1003 -2.6786 0.3172
C -0.9120 -1.6608 0.5775
C -2.1606 -1.6056 1.2833
N -2.6642 -0.4113 1.2648
O -1.7667 0.4189 0.5411
C -0.7339 -0.3448 0.1550
H 0.3166 2.2359 2.3103
H 0.1567 3.2197 -1.3967
H 1.3558 1.1850 -1.8920
H 2.6849 -1.8065 -1.7212
H -2.6917 -2.3962 1.7855

O/N=C/Nc1cc(C(F)F)n[nH]1

conformer	shape	ΔE (kcal/mol)
1	H13-O1-N2-C3 -179°; N2-C3-N4-C5 0°; C3-N4-C5-C6 -180°; C6-C7-C8-F9 59°; hydrogen bond N12-H···N2 2.10 Å	0.00
2	H13-O1-N2-C3 -178°; N2-C3-N4-C5 -144°; C3-N4-C5-C6 20°; C6-C7-C8-F9 -62°	4.11
3	H13-O1-N2-C3 179°; N2-C3-N4-C5 1°; C3-N4-C5-C6 -1°; C6-C7-C8-F9 -58°	4.97
4	H13-O1-N2-C3 179°; N2-C3-N4-C5 178°; C3-N4-C5-C6 179°; C6-C7-C8-F9 59°	5.59

18
O/N=C/Nc1cc(C(F)F)n[nH]1 conformer 1, 0.00 kcal/mol
O -3.7624 2.0066 -0.0440
N -2.5339 1.3155 0.0091
C -1.7803 1.7360 -0.9353
N -0.5198 1.2467 -1.1385
C 0.1104 0.2707 -0.3875
C 1.3730 -0.2667 -0.5224
C 1.4385 -1.2068 0.5221
C 2.5620 -2.1029 0.8902
F 3.6747 -1.3788 1.1918
F 2.9032 -2.9013 -0.1583
N 0.3253 -1.2534 1.2414
N -0.4767 -0.3378 0.6655
H -4.2426 1.6344 0.6979
H -2.1067 2.5054 -1.6253
H 0.0059 1.6346 -1.8975
H 2.1239 -0.0244 -1.2518
H 2.3125 -2.7311 1.7418
H -1.4070 -0.1468 1.0008

18
O/N=C/Nc1cc(C(F)F)n[nH]1 conformer 2, 4.11 kcal/mol
O -2.3699 0.7279 3.5815
N -2.0496 -0.3658 2.7566
C -1.6826 0.0543 1.6125
N -1.4286 -0.8558 0.5980
C -0.3963 -0.5726 -0.2947
C 0.6992 0.2562 -0.2176
C 1.3164 0.1138 -1.4779
C 2.5512 0.7643 -1.9827
F 2.3997 2.1158 -2.0129
F 3.5957 0.5161 -1.1474
N 0.6724 -0.7338 -2.2669
N -0.3788 -1.1313 -1.5290
H -2.5958 0.3002 4.4096
H -1.5931 1.1058 1.3628
H -1.5052 -1.8169 0.8971
H 1.0214 0.8459 0.6207
H 2.8100 0.4190 -2.9808
H -1.0662 -1.7431 -1.9288

18
O/N=C/Nc1cc(C(F)F)n[nH]1 conformer 3, 4.97 kcal/mol
O 0.1301 2.8622 2.7704
N 0.0816 1.8948 1.7423
C 0.0148 2.4995 0.6216
N -0.0372 1.8301 -0.5775
C -0.0412 0.4585 -0.7352
C 0.0184 -0.5865 0.1586
C -0.0203 -1.7292 -0.6696
C 0.0125 -3.1603 -0.2771
F 1.1360 -3.4364 0.4385
F -1.0386 -3.4619 0.5321
N -0.0968 -1.4339 -1.9570
N -0.1093 -0.0851 -1.9778
H 0.1680 2.3173 3.5585
H -0.0006 3.5812 0.5515
H -0.1220 2.3985 -1.3979
H 0.0785 -0.5223 1.2263
H -0.0176 -3.8129 -1.1466
H -0.1562 0.3865 -2.8612

18
O/N=C/Nc1cc(C(F)F)n[nH]1 conformer 4, 5.59 kcal/mol
O -4.5882 0.8893 -0.1160
N -3.6681 -0.1414 0.1568
C -2.4825 0.3016 -0.0001
N -1.4084 -0.5218 0.2214
C -0.0851 -0.1773 0.0581
C 1.0480 -0.9303 0.2707
C 2.1003 -0.0523 -0.0579
C 3.5621 -0.3076 -0.0220
F 3.8841 -1.3524 -0.8314
F 3.9540 -0.6619 1.2316
N 1.6752 1.1393 -0.4407
N 0.3261 1.0429 -0.3623
H -5.4306 0.4527 0.0216
H -2.2926 1.3252 -0.3016
H -1.6070 -1.4615 0.5158
H 1.1078 -1.9478 0.6098
H 4.1304 0.5654 -0.3333
H -0.2258 1.8377 -0.6205

O/N=C\Nc1cc(C(F)F)n[nH]1

conformer	shape	ΔE (kcal/mol)
1	H13-O1-N2-C3 -179°; N2-C3-N4-C5 -179°; C3-N4-C5-C6 0°; C6-C7-C8-F9 -59°	0.00
2	H13-O1-N2-C3 -180°; N2-C3-N4-C5 -180°; C3-N4-C5-C6 -179°; C6-C7-C8-F9 -59°	0.80
3	H13-O1-N2-C3 174°; N2-C3-N4-C5 33°; C3-N4-C5-C6 177°; C6-C7-C8-F9 -62°; hydrogen bond N12-H···O1 1.96 Å	3.92

18
O/N=C\Nc1cc(C(F)F)n[nH]1 conformer 1, 0.00 kcal/mol
O -0.8682 -0.6678 -3.9485
N 0.1106 -1.4925 -3.3422
C 0.2400 -1.1426 -2.1183
N -0.4646 -0.1351 -1.5178
C -0.2953 0.2302 -0.1999
C 0.5282 -0.2480 0.7950
C 0.2089 0.5606 1.9065
C 0.7776 0.5140 3.2768
F 0.5733 -0.7080 3.8385
F 2.1251 0.6967 3.2413
N -0.7235 1.4593 1.6399
N -1.0195 1.2385 0.3399
H -0.8970 -1.0089 -4.8437
H 0.9568 -1.6863 -1.5240
H -1.1188 0.3569 -2.1014
H 1.2463 -1.0445 0.7454
H 0.3372 1.2733 3.9186
H -1.7171 1.8043 -0.1061

18
O/N=C\Nc1cc(C(F)F)n[nH]1 conformer 2, 0.80 kcal/mol
O 1.6755 -2.6003 -2.6025
N 2.5022 -2.4501 -1.4658
C 1.9470 -1.6229 -0.6609
N 0.7526 -0.9974 -0.8796
C 0.1419 -0.1028 -0.0261
C -1.0587 0.5561 -0.1618
C -1.1523 1.3280 1.0136
C -2.2366 2.2525 1.4298
F -2.3955 3.2451 0.5133
F -3.4261 1.5958 1.4909
N -0.1117 1.1718 1.8144
N 0.6743 0.2878 1.1565
H 2.1683 -3.2272 -3.1344
H 2.4829 -1.4217 0.2534
H 0.2845 -1.2179 -1.7414
H -1.7553 0.4913 -0.9771
H -2.0327 2.7000 2.3994
H 1.5397 0.0117 1.5782

18
O/N=C\Nc1cc(C(F)F)n[nH]1 conformer 3, 3.92 kcal/mol
O 1.1897 2.0238 -1.8652
N 1.3604 1.1331 -2.9475
C 1.2621 -0.0936 -2.6003
N 1.0161 -0.7085 -1.3920
C 0.2439 -0.3217 -0.2994
C 0.0153 -1.0374 0.8565
C -0.8891 -0.2302 1.5710
C -1.5129 -0.4813 2.8931
F -2.2943 -1.5962 2.8521
F -0.5609 -0.7212 3.8355
N -1.1922 0.8867 0.9263
N -0.5103 0.7960 -0.2331
H 1.3827 2.8697 -2.2750
H 1.4548 -0.7828 -3.4104
H 1.1478 -1.7036 -1.4266
H 0.4330 -1.9861 1.1401
H -2.1231 0.3590 3.2152
H -0.4230 1.5940 -0.8400

O/N=C/Nc1cccc2nnccc12

conformer	shape	ΔE (kcal/mol)
1	H15-O1-N2-C3 177°; N2-C3-N4-C5 149°; C3-N4-C5-C6 -11°	0.00
2	H15-O1-N2-C3 179°; N2-C3-N4-C5 1°; C3-N4-C5-C6 0°	0.27
3	H15-O1-N2-C3 179°; N2-C3-N4-C5 158°; C3-N4-C5-C6 -119°	1.61